Calculated enthalpies of isomers (gas phase, 298.15 K, ±0.011 eV):

**C7H15NO2Si**

isomer	ΔH relative to the lowest isomer listed (eV)
C[Si](C)(C)/C(O)=C/C(=O)CN	0.000
C[Si](C)(C)/C(O)=C\C(=O)CN	0.320

**C16H27ClN4OS**

isomer	ΔH relative to the lowest isomer listed (eV)
C=C(Cl)[C@@H]1NC[C@]2(S)NCC[C@H](C)[C@@H]2[C@@H]1NC(=O)[C@@H]1CCCN1	0.000
C=C(Cl)[C@@H]1NC[C@@]2(S)NCC[C@H](C)[C@@H]2[C@H]1NC(=O)[C@@H]1CCCN1	0.185
C=C(Cl)[C@@H]1NC[C@@]2(S)NCC[C@@H](C)[C@H]2[C@@H]1NC(=O)[C@@H]1CCCN1	0.208
C=C(Cl)[C@@H]1NC[C@@]2(S)NCC[C@H](C)[C@H]2[C@@H]1NC(=O)[C@@H]1CCCN1	0.218

**C11H18FN7O3S**

isomer	ΔH relative to the lowest isomer listed (eV)
CC(=O)N[C@@]1(N(C)CNN)[C@@H](F)C[C@@H]1S(=O)(=O)c1ccnnn1	0.000
CC(=O)N[C@]1(N(C)CNN)[C@H](F)C[C@@H]1S(=O)(=O)c1ccnnn1	0.044
CC(=O)N[C@@]1(N(C)CNN)[C@H](F)C[C@H]1S(=O)(=O)c1ccnnn1	0.134
CC(=O)N[C@@]1(N(C)CNN)[C@H](F)C[C@@H]1S(=O)(=O)c1ccnnn1	0.230

**C7H12S2**

isomer	ΔH relative to the lowest isomer listed (eV)
C1CS[C@@H]2CCS[C@H]2C1	0.000
C1CS[C@@H]2CCS[C@@H]2C1	0.052

**C11H16N2O**

isomer	ΔH relative to the lowest isomer listed (eV)
N#C[C@@H]1CC[C@@H]2C[C@@H](C(N)=O)C[C@H]2C1	0.000
N#C[C@@H]1CC[C@@H]2C[C@H](C(N)=O)C[C@@H]2C1	0.041
N#C[C@@H]1CC[C@@H]2C[C@H](C(N)=O)C[C@H]2C1	0.043
N#C[C@@H]1CC[C@@H]2C[C@@H](C(N)=O)C[C@@H]2C1	0.068

**C12H18F3N3**

isomer	ΔH relative to the lowest isomer listed (eV)
N#C[C@@H]1CCN[C@@H]2C[C@H](C(F)(F)F)CC[C@@]2(N)C1	0.000
N#C[C@@H]1CCN[C@@H]2C[C@@H](C(F)(F)F)CC[C@]2(N)C1	0.034
N#C[C@@H]1CCN[C@@H]2C[C@@H](C(F)(F)F)CC[C@@]2(N)C1	0.104
N#C[C@@H]1CCN[C@@H]2C[C@H](C(F)(F)F)CC[C@]2(N)C1	0.156